Calculated geometry (isolated molecules, Å, at the energy minimum):

CO[C@@H]1C[C@](C=O)(NN)[C@@H]1O, C6H12N2O3:

23
CO[C@@H]1C[C@](C=O)(NN)[C@@H]1O
C -1.936 -2.550 0.398
O -1.033 -1.963 -0.528
C -1.001 -0.565 -0.400
C -0.162 0.137 -1.472
C 0.478 1.008 -0.359
C -0.223 2.332 -0.217
O -1.367 2.431 0.161
N 1.894 1.218 -0.479
N 2.352 1.774 0.760
C -0.037 -0.032 0.692
O 0.965 -0.979 0.985
H -2.956 -2.213 0.204
H -1.666 -2.297 1.426
H -1.877 -3.626 0.264
H -2.001 -0.144 -0.298
H 0.578 -0.549 -1.884
H -0.684 0.644 -2.278
H 0.371 3.212 -0.512
H 2.330 0.315 -0.634
H 3.232 2.238 0.584
H 2.507 1.034 1.437
H -0.464 0.372 1.607
H 0.701 -1.796 0.542

Rotational constants (GHz): 1.764, 0.836, 0.689

CO[C@@H]1C[C@](C=O)(NN)[C@H]1O, C6H12N2O3:

23
CO[C@@H]1C[C@](C=O)(NN)[C@H]1O
C -0.048 1.832 -2.745
O 0.032 1.944 -1.336
C -0.497 0.816 -0.702
C -0.368 0.839 0.822
C 0.051 -0.666 0.788
C -1.116 -1.584 1.036
O -2.094 -1.611 0.320
N 1.173 -1.118 1.578
N 0.917 -0.854 2.959
C 0.329 -0.486 -0.735
O 0.010 -1.502 -1.634
H 0.515 0.969 -3.107
H 0.373 2.741 -3.163
H -1.088 1.730 -3.068
H -1.525 0.621 -1.026
H 0.476 1.462 1.117
H -1.251 1.104 1.396
H -1.019 -2.253 1.903
H 2.012 -0.644 1.263
H 1.162 0.100 3.204
H 1.492 -1.479 3.505
H 1.384 -0.243 -0.876
H -0.919 -1.718 -1.498

Rotational constants (GHz): 1.685, 0.791, 0.679

CO[C@@H]1C[C@@H](CC(=O)[C@H]2CN[C@@H]3SCC[C@@H]3C2)CCO1, C15H25NO3S:

45
CO[C@@H]1C[C@@H](CC(=O)[C@H]2CN[C@@H]3SCC[C@@H]3C2)CCO1
C 5.994 0.755 -2.184
O 4.854 0.291 -1.486
C 4.536 1.093 -0.380
C 3.387 0.421 0.348
C 2.099 0.479 -0.468
C 0.944 -0.112 0.320
C -0.336 -0.292 -0.468
O -0.373 -0.183 -1.676
C -1.581 -0.587 0.343
C -2.210 0.746 0.790
N -3.414 0.569 1.583
C -4.430 -0.219 0.897
S -5.731 -0.682 2.078
C -5.296 -2.456 2.078
C -3.921 -2.548 1.434
C -3.935 -1.541 0.289
C -2.613 -1.372 -0.457
C 1.841 1.929 -0.867
C 3.057 2.499 -1.570
O 4.224 2.413 -0.754
H 6.200 0.031 -2.966
H 6.856 0.822 -1.515
H 5.818 1.735 -2.627
H 5.414 1.197 0.264
H 3.667 -0.611 0.568
H 3.243 0.943 1.298
H 2.232 -0.108 -1.379
H 0.727 0.495 1.206
H 1.209 -1.104 0.704
H -1.281 -1.131 1.244
H -1.503 1.341 1.370
H -2.467 1.322 -0.103
H -3.202 0.140 2.476
H -4.867 0.412 0.120
H -5.315 -2.821 3.102
H -6.035 -3.005 1.495
H -3.149 -2.290 2.163
H -3.716 -3.558 1.076
H -4.695 -1.872 -0.425
H -2.784 -0.834 -1.391
H -2.216 -2.352 -0.734
H 1.636 2.523 0.030
H 0.975 1.996 -1.526
H 2.934 3.558 -1.785
H 3.227 1.970 -2.511

Rotational constants (GHz): 1.108, 0.098, 0.096

CO[C@@H]1C[C@@H](CC(=O)[C@H]2CN[C@H]3SCC[C@H]3C2)CCO1, C15H25NO3S:

45
CO[C@@H]1C[C@@H](CC(=O)[C@H]2CN[C@H]3SCC[C@H]3C2)CCO1
C -2.202 -0.018 5.107
O -1.624 -0.209 3.830
C -2.210 -1.268 3.125
C -1.411 -1.467 1.851
C -1.595 -0.296 0.888
C -0.910 -0.554 -0.444
C 0.602 -0.597 -0.373
O 1.200 -0.205 0.605
C 1.344 -1.205 -1.559
C 0.729 -0.836 -2.906
N 0.951 0.588 -3.127
C 2.365 0.848 -3.376
S 2.663 2.600 -3.716
C 3.223 2.965 -2.011
C 2.915 1.721 -1.187
C 3.161 0.530 -2.111
C 2.834 -0.863 -1.559
C -3.089 -0.057 0.689
C -3.785 0.104 2.026
O -3.575 -1.031 2.861
H -3.260 0.234 5.031
H -1.664 0.799 5.577
H -2.099 -0.920 5.718
H -2.210 -2.171 3.743
H -0.361 -1.595 2.109
H -1.770 -2.385 1.377
H -1.148 0.590 1.343
H -1.160 0.239 -1.158
H -1.275 -1.486 -0.887
H 1.236 -2.288 -1.422
H 1.195 -1.458 -3.685
H -0.341 -1.037 -2.927
H 0.402 0.934 -3.901
H 2.739 0.270 -4.232
H 4.292 3.171 -2.042
H 2.703 3.848 -1.648
H 1.876 1.740 -0.870
H 3.538 1.670 -0.295
H 4.221 0.541 -2.385
H 3.340 -1.600 -2.187
H 3.234 -0.963 -0.551
H -3.529 -0.908 0.160
H -3.258 0.835 0.080
H -3.422 1.004 2.531
H -4.863 0.182 1.909

Rotational constants (GHz): 0.701, 0.129, 0.126

CO[C@@H]1C[C@@H](CC(=O)c2cnc(F)cc2CCO)[C@@H](CC2CC2)C1, C19H26FNO3:

50
CO[C@@H]1C[C@@H](CC(=O)c2cnc(F)cc2CCO)[C@@H](CC2CC2)C1
C -1.246 2.930 -2.401
O -2.151 2.216 -1.586
C -1.499 1.574 -0.508
C -0.566 0.436 -0.961
C -0.726 -0.651 0.107
C 0.087 -0.362 1.382
C 1.561 -0.439 1.060
O 2.100 -1.527 0.976
C 2.326 0.816 0.782
C 1.993 1.986 1.457
N 2.639 3.152 1.327
C 3.634 3.152 0.483
F 4.276 4.308 0.333
C 4.070 2.065 -0.265
C 3.416 0.854 -0.118
C 3.856 -0.313 -0.959
C 2.827 -0.699 -2.018
O 2.447 0.396 -2.839
C -2.244 -0.601 0.360
C -2.755 -1.367 1.570
C -2.435 -2.838 1.514
C -3.330 -3.819 2.212
C -3.323 -3.743 0.708
C -2.553 0.902 0.386
H -1.832 3.433 -3.165
H -0.698 3.676 -1.816
H -0.523 2.266 -2.883
H -0.934 2.332 0.051
H 0.459 0.762 -1.132
H -0.951 0.055 -1.909
H -0.417 -1.629 -0.267
H -0.114 -1.130 2.128
H -0.200 0.605 1.793
H 1.178 1.995 2.166
H 4.902 2.180 -0.942
H 4.045 -1.182 -0.333
H 4.790 -0.042 -1.456
H 3.223 -1.520 -2.620
H 1.911 -1.048 -1.550
H 3.201 0.653 -3.373
H -2.710 -1.032 -0.532
H -2.350 -0.928 2.487
H -3.841 -1.246 1.630
H -1.381 -3.087 1.506
H -2.880 -4.684 2.676
H -4.192 -3.422 2.729
H -4.180 -3.292 0.228
H -2.871 -4.557 0.162
H -3.549 1.131 0.012
H -2.492 1.283 1.408

Rotational constants (GHz): 0.344, 0.141, 0.127

CO[C@H]1C[C@@H](CC(=O)c2cnc(F)cc2CCO)[C@@H](CC2CC2)C1, C19H26FNO3:

50
CO[C@H]1C[C@@H](CC(=O)c2cnc(F)cc2CCO)[C@@H](CC2CC2)C1
C 0.180 -3.499 0.643
O 0.027 -2.211 0.092
C 1.250 -1.487 0.042
C 1.021 -0.244 -0.816
C 0.636 0.861 0.175
C -0.834 0.790 0.628
C -1.736 1.068 -0.553
O -1.869 2.215 -0.942
C -2.401 -0.064 -1.264
C -2.756 -1.205 -0.552
N -3.390 -2.263 -1.073
C -3.652 -2.187 -2.350
F -4.265 -3.242 -2.886
C -3.350 -1.119 -3.183
C -2.716 -0.014 -2.640
C -2.362 1.132 -3.550
C -0.861 1.286 -3.768
O -0.247 0.099 -4.244
C 1.624 0.587 1.323
C 1.339 1.292 2.641
C 2.433 1.084 3.655
C 3.655 1.955 3.595
C 2.664 2.117 4.719
C 1.664 -0.949 1.430
H -0.795 -3.979 0.610
H 0.526 -3.460 1.680
H 0.893 -4.089 0.059
H 2.016 -2.139 -0.391
H 1.961 0.034 -1.296
H 0.298 -0.447 -1.605
H 0.800 1.854 -0.249
H -1.028 -0.177 1.084
H -1.023 1.577 1.357
H -2.536 -1.281 0.501
H -3.612 -1.166 -4.230
H -2.840 0.957 -4.517
H -2.746 2.067 -3.147
H -0.686 2.119 -4.454
H -0.361 1.522 -2.833
H -0.600 -0.100 -5.114
H 2.604 0.926 0.971
H 0.390 0.936 3.052
H 1.224 2.367 2.465
H 2.600 0.057 3.952
H 4.615 1.518 3.826
H 3.676 2.724 2.835
H 2.031 2.992 4.704
H 2.958 1.785 5.702
H 0.937 -1.294 2.169
H 2.643 -1.309 1.744

Rotational constants (GHz): 0.408, 0.132, 0.118